# Calculated conformers of C#C[C@@H]([C@H]1COCSC1)[C@H]1CC[C@@H]2CCN[C@@]2(OC(F)(F)F)C1 (isolated molecules, atoms numbered as in the SMILES, hydrogens last, from a machine-learned potential, ±0.004 eV)

conformer: shape, energy above the lowest (eV)
- 1: C2-C3-C4-C5 178°; C2-C3-C10-C11 -63°; N16-C17-O18-C19 73°; C17-O18-C19-F20 -159°, 0.000
- 2: C2-C3-C4-C5 -167°; C2-C3-C10-C11 -58°; N16-C17-O18-C19 74°; C17-O18-C19-F20 -39°, 0.017
- 3: C2-C3-C4-C5 66°; C2-C3-C10-C11 -51°; N16-C17-O18-C19 73°; C17-O18-C19-F20 81°, 0.081
- 4: C2-C3-C4-C5 -67°; C2-C3-C10-C11 -48°; N16-C17-O18-C19 71°; C17-O18-C19-F20 89°; C3 on C4 equatorial; C3 on C10 equatorial; C14 on C13 equatorial; N16 on C17 equatorial; O18 on C17 axial, 0.082
- 5: C2-C3-C4-C5 -62°; C2-C3-C10-C11 -175°; N16-C17-O18-C19 71°; C17-O18-C19-F20 91°; C3 on C4 equatorial; C3 on C10 equatorial; C14 on C13 equatorial; N16 on C17 equatorial; O18 on C17 axial, 0.114